**Calculated heats of reaction (gas phase, 298.15 K, ±0.03 eV)**

| reaction | type | heat of reaction (eV) | Gibbs energy of reaction (eV) | log10 K |
| --- | --- | --- | --- | --- |
| N#CCC(CBr)N=O + methane (C) ⇌ hydrogen cyanide (C#N) + CCC(CBr)N=O | exchange of groups with methane | 0.354 | 0.311 | -5.3 |
| N#CCC(CC(F)F)N=O + chlorine (ClCl) ⇌ N#CCC(Cl)(CC(F)F)N=O + hydrogen chloride (Cl) | chlorination of a saturated carbon | -1.168 | -1.139 | 19.2 |
| N#CCCC(C#N)N=O + water (O) ⇌ N#CC(CCC(N)=O)N=O | addition of water to the C≡N bond | -0.884 | -0.393 | 6.6 |